Calculated deprotonation enthalpies (isolated molecules, 298.15 K, machine-learned potential, ±0.5 kcal/mol)

OCC(Br)c1ccccc1:

| ion formed | atom | deprotonation enthalpy (kcal/mol) |
| --- | --- | --- |
| [O-]CC(Br)c1ccccc1 | O | 362.3 |

CCc1nc(Cl)c[nH]1:

| ion formed | atom | deprotonation enthalpy (kcal/mol) |
| --- | --- | --- |
| CCc1nc(Cl)c[n-]1 | N | 340.8 |